# Acidities (calculated, isolated molecules, 298.15 K, from a machine-learned potential, ±2 kJ/mol)

## Nc1ccc(C(NC2CO2)C(=O)O)cc1

ion formed: atom, deprotonation enthalpy (kJ/mol)
- Nc1ccc(C(NC2CO2)C(=O)[O-])cc1: O, 1408
- Nc1ccc([C-](NC2CO2)C(=O)O)cc1: C, 1472
- [NH-]c1ccc(C(NC2CO2)C(=O)O)cc1: N, 1499

## Nc1ccc(C(NCCl)C(=O)O)cc1

- Nc1ccc(C(NCCl)C(=O)[O-])cc1: O, 1384
- Nc1ccc([C-](NCCl)C(=O)O)cc1: C, 1467
- [NH-]c1ccc(C(NCCl)C(=O)O)cc1: N, 1495

## O=C(O)C(CF)NCCO

- O=C([O-])C(CF)NCCO: O, 1377
- O=C(O)[C-](CF)NCCO: C, 1464

## O=C(O)C(CF)N[N+](=O)[O-]

- O=C(O)C(CF)[N-][N+](=O)[O-]: N, 1338
- O=C([O-])C(CF)N[N+](=O)[O-]: O, 1339
- O=C(O)[C-](CF)N[N+](=O)[O-]: C, 1413

## O=C(O)C(Cc1ccccc1)NCl

- O=C([O-])C(Cc1ccccc1)NCl: O, 1376

## O=C(O)C(Cl)NC(F)F

- O=C([O-])C(Cl)NC(F)F: O, 1359
- O=C(O)[C-](Cl)NC(F)F: C, 1469

## O=C(O)C(F)Nc1ccc(Cl)cc1

- O=C([O-])C(F)Nc1ccc(Cl)cc1: O, 1361
- O=C(O)C(F)[N-]c1ccc(Cl)cc1: N, 1394
- O=C(O)[C-](F)Nc1ccc(Cl)cc1: C, 1496

## O=C(O)C(F)Nc1ccccc1

- O=C([O-])C(F)Nc1ccccc1: O, 1373
- O=C(O)C(F)[N-]c1ccccc1: N, 1412
- O=C(O)[C-](F)Nc1ccccc1: C, 1512

## O=C(O)C(NBr)C(F)F

- O=C([O-])C(NBr)C(F)F: O, 1350
- O=C(O)C([N-]Br)C(F)F: N, 1422

## O=C(O)C(NBr)c1ccc(F)cc1

- O=C([O-])C(NBr)c1ccc(F)cc1: O, 1364

## O=C(O)C(NC(F)F)c1ccccc1

- O=C([O-])C(NC(F)F)c1ccccc1: O, 1374
- O=C(O)C([N-]C(F)F)c1ccccc1: N, 1422
- O=C(O)[C-](NC(F)F)c1ccccc1: C, 1437

## O=C(O)C(NC1CC1)c1ccco1

- O=C([O-])C(NC1CC1)c1ccco1: O, 1405
- O=C(O)[C-](NC1CC1)c1ccco1: C, 1459